**Isomers of C2FN3O3, calculated (gas phase, 298.15 K, ±1.7 kJ/mol)**

isomer: relative enthalpy (kJ/mol)
O=[N+]([O-])c1nnc(F)o1: 0.0
O=[N+]([O-])c1nc(F)no1: 22.4
O=[N+]([O-])c1onnc1F: 98.2